Reaction enthalpies from bond strengths (calculated, isolated molecules, 298.15 K, bond dissociation enthalpies in kcal/mol, ±0.6 kcal/mol)

CS(=O)(=O)CCCCCS(C)(=O)=O + hydrogen peroxide, OO → CS(=O)(=O)CO + CS(=O)(=O)CCCCO
Broken: C-C in CS(=O)(=O)CCCCCS(C)(=O)=O 94.6, O-O in hydrogen peroxide, OO 50.1
Formed: C-O in CS(=O)(=O)CO 97.1, C-O in CS(=O)(=O)CCCCO 96.7
ΔH = 144.7 - 193.8 = -49.1 kcal/mol

CC(=O)c1nc(Cl)n[nH]1 + methane, C → chloromethane, CCl + CC(=O)c1ncn[nH]1
Broken: Cl-C in CC(=O)c1nc(Cl)n[nH]1 100.3, C-H in methane, C 104.7
Formed: Cl-C in chloromethane, CCl 83.6, C-H in CC(=O)c1ncn[nH]1 119.2
ΔH = 205.0 - 202.8 = 2.2 kcal/mol